## Reaction thermochemistry, computed (isolated molecules, 298.15 K, ±0.6 kcal/mol)

reaction	reaction enthalpy (kcal/mol)	ΔG (kcal/mol)
NN1CCOC(C=O)C1 + chlorine (ClCl) → NN1CC(Cl)OC(C=O)C1 + hydrogen chloride (Cl)	-31.1	-30.5